Calculated positions (Å), a relaxed molecule. Atoms in the order of the SMILES, hydrogens last

F1: at (-0.422, 3.778, 0.514)
C2: at (0.608, 3.072, 1.001)
F3: at (1.693, 3.431, 0.301)
F4: at (0.802, 3.478, 2.262)
C5: at (0.359, 1.593, 0.932)
C6: at (0.135, 1.100, -0.496)
C7: at (-0.114, -0.383, -0.518)
C8: at (0.948, -1.281, -0.621)
C9: at (0.723, -2.653, -0.597)
C10: at (-0.571, -3.145, -0.469)
C11: at (-1.637, -2.259, -0.367)
C12: at (-1.408, -0.888, -0.391)
H13: at (1.218, 1.096, 1.380)
H14: at (-0.511, 1.381, 1.553)
H15: at (-0.715, 1.626, -0.930)
H16: at (1.010, 1.338, -1.101)
H17: at (1.956, -0.902, -0.727)
H18: at (1.558, -3.335, -0.681)
H19: at (-0.747, -4.212, -0.454)
H20: at (-2.646, -2.634, -0.274)
H21: at (-2.242, -0.201, -0.316)

SMILES: FC(F)(F)CCc1ccccc1